Calculated conformers (gas phase, atoms numbered as in the SMILES, hydrogens last, from a machine-learned potential, ±0.4 kJ/mol)

CC(=O)C[C@@H]1C=C1CF

{"conformer": "1", "shape": "C1-C2-C4-C5 166°; C2-C4-C5-C6 132°; C6-C7-C8-F9 1°", "relative_energy_kj_per_mol": 0.00}
{"conformer": "2", "shape": "C1-C2-C4-C5 79°; C2-C4-C5-C6 121°; C6-C7-C8-F9 145°", "relative_energy_kj_per_mol": 6.79}
{"conformer": "3", "shape": "C1-C2-C4-C5 173°; C2-C4-C5-C6 -88°; C6-C7-C8-F9 -3°", "relative_energy_kj_per_mol": 6.85}
{"conformer": "4", "shape": "C1-C2-C4-C5 -97°; C2-C4-C5-C6 31°; C6-C7-C8-F9 139°", "relative_energy_kj_per_mol": 7.06}
{"conformer": "5", "shape": "C1-C2-C4-C5 -163°; C2-C4-C5-C6 148°; C6-C7-C8-F9 -122°", "relative_energy_kj_per_mol": 7.38}

C[Si](C)(C)CC(=O)/C=C(/O)Cl

{"conformer": "1", "shape": "C1-Si2-C5-C6 57°; Si2-C5-C6-O7 86°; C5-C6-C8-C9 178°; C8-C9-O10-H24 -180°", "relative_energy_kj_per_mol": 0.00}
{"conformer": "2", "shape": "C1-Si2-C5-C6 -166°; Si2-C5-C6-O7 -83°; C5-C6-C8-C9 2°; C8-C9-O10-H24 0°", "relative_energy_kj_per_mol": 7.67}

C[Si](C)(C)CC(=O)/C=C(\O)Cl

{"conformer": "1", "shape": "C1-Si2-C5-C6 62°; Si2-C5-C6-O7 87°; C5-C6-C8-C9 177°; C8-C9-O10-H24 0°; hydrogen bond O10-H···O7 1.56 Å", "relative_energy_kj_per_mol": 0.00}
{"conformer": "2", "shape": "C1-Si2-C5-C6 -64°; Si2-C5-C6-O7 83°; C5-C6-C8-C9 177°; C8-C9-O10-H24 0°; hydrogen bond O10-H···O7 1.56 Å", "relative_energy_kj_per_mol": 0.10}
{"conformer": "3", "shape": "C1-Si2-C5-C6 51°; Si2-C5-C6-O7 80°; C5-C6-C8-C9 178°; C8-C9-O10-H24 0°; hydrogen bond O10-H···O7 1.56 Å", "relative_energy_kj_per_mol": 0.36}

CCc1nc(S)cs1

{"conformer": "1", "shape": "C1-C2-C3-N4 84°; N4-C5-S6-H14 -2°", "relative_energy_kj_per_mol": 0.00}
{"conformer": "2", "shape": "C1-C2-C3-N4 0°; N4-C5-S6-H14 -2°", "relative_energy_kj_per_mol": 1.48}
{"conformer": "3", "shape": "C1-C2-C3-N4 83°; N4-C5-S6-H14 -180°", "relative_energy_kj_per_mol": 2.02}

C#C[C@@H]1O[C@H]1Cc1ccccc1

{"conformer": "1", "shape": "O4-C5-C6-C7 -79°; C5-C6-C7-C8 69°", "relative_energy_kj_per_mol": 0.00}
{"conformer": "2", "shape": "O4-C5-C6-C7 162°; C5-C6-C7-C8 83°", "relative_energy_kj_per_mol": 0.51}

NCc1scc2nc(CC(N)=O)cnc12

{"conformer": "1", "shape": "H16-N1-C2-C3 -57°; N1-C2-C3-S4 115°; N7-C8-C9-C10 -68°; C8-C9-C10-N11 56°; C9-C10-N11-H23 -14°; hydrogen bond N11-H···N7 2.20 Å", "relative_energy_kj_per_mol": 0.00}
{"conformer": "2", "shape": "H16-N1-C2-C3 -60°; N1-C2-C3-S4 -116°; N7-C8-C9-C10 -68°; C8-C9-C10-N11 56°; C9-C10-N11-H23 -14°; hydrogen bond N11-H···N7 2.19 Å", "relative_energy_kj_per_mol": 0.13}
{"conformer": "3", "shape": "H16-N1-C2-C3 -170°; N1-C2-C3-S4 29°; N7-C8-C9-C10 66°; C8-C9-C10-N11 -54°; C9-C10-N11-H23 174°; hydrogen bond N11-H···N7 2.17 Å", "relative_energy_kj_per_mol": 0.46}
{"conformer": "4", "shape": "H16-N1-C2-C3 64°; N1-C2-C3-S4 81°; N7-C8-C9-C10 -68°; C8-C9-C10-N11 55°; C9-C10-N11-H23 -14°; hydrogen bond N11-H···N7 2.19 Å", "relative_energy_kj_per_mol": 3.46}